# Bonds broken and formed (computed, isolated molecules, 298.15 K, bond dissociation enthalpies in kJ/mol, ±2 kJ/mol)

N#CC1CCN(F)C1 + ammonia (N) -> N#CC1CCN(N)C1 + hydrogen fluoride (F)
Broken: N-F in N#CC1CCN(F)C1 288.3, N-H in ammonia (N) 448.6
Formed: N-N in N#CC1CCN(N)C1 254.5, F-H in hydrogen fluoride (F) 570.3
ΔH = 736.9 - 824.8 = -87.9 kJ/mol

N#CN1CCC(C(N)=O)C1 + hydrogen chloride (Cl) -> N#CN1CCC(C(N)=O)C1Cl + hydrogen ([H][H])
Broken: C-H in N#CN1CCC(C(N)=O)C1 384.5, Cl-H in hydrogen chloride (Cl) 431.1
Formed: C-Cl in N#CN1CCC(C(N)=O)C1Cl 328.9, H-H in hydrogen ([H][H]) 435.4
ΔH = 815.6 - 764.3 = 51.3 kJ/mol